Calculated bond dissociation enthalpies of C=C(C)CCOC=O (isolated molecules, 298.15 K, from a machine-learned potential, ±0.5 kcal/mol):

bond: radicals formed; bond dissociation enthalpy (kcal/mol)
C-C: [CH2]C(=C)C + [CH2]OC=O; 76.9
C-H: C=C(C)[CH]COC=O + [H]; 88.4
C-H: [CH2]C(=C)CCOC=O + [H]; 88.7
C-O: [CH2]CC(=C)C + [O]C=O; 92.5
C-H: C=C(C)C[CH]OC=O + [H]; 98.8
C-H: C=C(C)CCO[C]=O + [H]; 99.1
C-C: C=[C]C + [CH2]COC=O; 99.5
C-C: C=[C]CCOC=O + [CH3]; 100.1
C-O: C=C(C)CC[O] + [CH]=O; 100.5
C-H: [CH]=C(C)CCOC=O + [H]; 112.2